## Proton affinities, computed (gas phase, 298.15 K, from a machine-learned potential, ±2 kJ/mol)

### CC(=O)NN1CCN(N(C)C)CC1

ion formed: atom; proton affinity (kJ/mol)
- CC(=O)NN1CCN([NH+](C)C)CC1: N; 950
- CC(=O)N[NH+]1CCN(N(C)C)CC1: N; 945

### O=C=CCc1ccncc1

- O=C=CCc1cc[nH+]cc1: N; 943
- [OH+]=C=CCc1ccncc1: O; 687

### CC(=O)OCNS(=O)(=O)c1cccc(C)c1

- CC(=[OH+])OCNS(=O)(=O)c1cccc(C)c1: O; 868
- CC(=O)OCNS(=O)(=[OH+])c1cccc(C)c1: O; 851

### OCC(CO)c1ccc(C(F)(F)F)cc1

- OCC(C[OH2+])c1ccc(C(F)(F)F)cc1: O; 845